## Bonds broken and formed (computed, gas phase, 298.15 K, bond dissociation enthalpies in kcal/mol, ±0.4 kcal/mol)

COCC(C)=N + water, O -> COCC(=N)O + methane, C; broken C-C in COCC(C)=N 91.0, O-H in water, O 118.6; formed C-O in COCC(=N)O 109.4, C-H in methane, C 104.7; ΔH 209.6 - 214.1 = -4.5 kcal/mol